Geometry, calculated (isolated molecules, Å, at the energy minimum)

40
C14H16N6O4
C -1.147 -2.260 -0.452
H -0.304 1.625 1.039
H 0.970 -0.445 -1.473
N -2.381 -5.266 1.124
C 3.664 1.949 -0.108
N 0.395 2.376 -1.603
C 3.864 2.526 -1.317
H 2.153 1.231 1.923
O 0.443 2.034 1.499
N 0.100 -1.546 1.599
C -1.096 -0.827 -0.860
C -0.201 3.699 -1.479
H 0.557 -0.749 1.164
C -1.161 -3.280 1.998
N -2.144 0.023 -0.661
H -2.140 -2.677 -0.605
H -3.059 -0.260 -0.365
C -0.018 -0.073 -1.259
H -2.469 2.134 -0.909
H 4.745 2.852 -1.836
C -0.435 1.286 -1.282
O -1.199 3.910 -2.438
N 1.555 1.208 1.106
C 0.189 -1.894 2.909
C -2.076 -4.412 2.027
H -0.807 3.759 -3.302
H -1.968 -5.785 -0.609
C -1.762 1.325 -0.906
H 4.421 1.679 0.608
C 1.698 2.272 -1.133
C -0.769 -2.418 0.994
C 2.246 1.796 0.022
H 0.614 4.419 -1.565
N -0.561 -2.925 3.195
H 0.807 -1.355 3.606
O -1.701 -5.027 -0.085
O 2.685 2.730 -1.958
H -0.472 -2.842 -1.080
H -0.688 3.818 -0.508
H -2.550 -4.609 2.980
SMILES: OCN(c1c[nH]c(Cc2[nH]cnc2/C=N\O)c1)c1occc1NO

25
C9H13NO2
C -0.968 2.161 -1.275
C -0.639 -0.179 -1.819
H -0.162 -1.766 1.832
C -0.559 1.903 0.026
C -0.849 4.161 0.659
H 0.125 0.466 1.442
C 0.613 -1.972 1.089
H -0.202 4.555 -0.127
C -0.186 0.613 0.420
C -0.226 -0.419 -0.503
C 1.007 -3.425 1.115
H -1.255 3.150 -1.592
H -0.662 -1.001 -2.520
N 2.115 -3.647 0.194
O 0.117 -1.703 -0.216
H 1.485 -1.345 1.287
O -0.484 2.841 1.008
H 2.390 -4.619 0.198
H -1.317 1.293 -3.202
H -0.726 4.753 1.560
H 1.814 -3.429 -0.747
H 1.339 -3.668 2.125
H 0.119 -4.030 0.900
C -1.001 1.101 -2.186
H -1.889 4.209 0.331
SMILES: COc1cccc(OCCN)c1